**Reaction enthalpies from bond strengths, calculated (isolated molecules, 298.15 K, bond dissociation enthalpies in kcal/mol, ±0.5 kcal/mol)**

CC(=O)CC[SiH3] + N -> NCC[SiH3] + CC=O: ΔH 16.0 kcal/mol
  broken: C-C in CC(=O)CC[SiH3] 81.5, N-H in N 107.2
  formed: C-N in NCC[SiH3] 83.6, C-H in CC=O 89.1

CC(=O)CCc1ccccc1 + S -> CC(=O)CCc1cccc(S)c1 + [H][H]: ΔH 11.3 kcal/mol
  broken: C-H in CC(=O)CCc1ccccc1 112.4, S-H in S 90.9
  formed: C-S in CC(=O)CCc1cccc(S)c1 87.9, H-H in [H][H] 104.1